Computed electron affinities of radicals (isolated molecules, 298.15 K, from a machine-learned potential, ±3 kJ/mol):

radical: anion, electron affinity (kJ/mol)
[CH2]C(=O)Nc1cc2ccc(C#N)cc2o1: [CH2-]C(=O)Nc1cc2ccc(C#N)cc2o1, 247.2
CC(=O)[N]c1cc2ccc(C#N)cc2o1: CC(=O)[N-]c1cc2ccc(C#N)cc2o1, 313.4